# Conformers (calculated, isolated molecules, atoms numbered as in the SMILES, hydrogens last, machine-learned potential, ±0.1 kcal/mol)

## F[C@H]1CCC=C[C@@H]1c1ccccc1

| conformer | shape | ΔE (kcal/mol) |
| --- | --- | --- |
| 1 | C6-C7-C8-C9 -30° | 0.00 |
| 2 | C6-C7-C8-C9 -46° | 0.13 |

## FC[C@H]1C=CCC[C@H]1S

| conformer | shape | ΔE (kcal/mol) |
| --- | --- | --- |
| 1 | F1-C2-C3-C4 67°; C7-C8-S9-H20 71° | 0.00 |
| 2 | F1-C2-C3-C4 65°; C7-C8-S9-H20 -66° | 1.17 |
| 3 | F1-C2-C3-C4 -61°; C7-C8-S9-H20 -64° | 1.92 |
| 4 | F1-C2-C3-C4 -50°; C7-C8-S9-H20 -59° | 3.33 |

## FC[C@H]1C=CCC[C@@H]1S

| conformer | shape | ΔE (kcal/mol) |
| --- | --- | --- |
| 1 | F1-C2-C3-C4 174°; C7-C8-S9-H20 -72° | 0.00 |
| 2 | F1-C2-C3-C4 -63°; C7-C8-S9-H20 -56° | 0.08 |
| 3 | F1-C2-C3-C4 171°; C7-C8-S9-H20 171° | 1.01 |
| 4 | F1-C2-C3-C4 60°; C7-C8-S9-H20 165° | 1.17 |
| 5 | F1-C2-C3-C4 -66°; C7-C8-S9-H20 59° | 1.99 |

## FC[C@H]1CC=CCC1

| conformer | shape | ΔE (kcal/mol) |
| --- | --- | --- |
| 1 | F1-C2-C3-C4 59° | 0.00 |
| 2 | F1-C2-C3-C4 -179° | 0.54 |
| 3 | F1-C2-C3-C4 -56° | 2.81 |

## FC[C@H]1CCC=C[C@H]1C1CC1

| conformer | shape | ΔE (kcal/mol) |
| --- | --- | --- |
| 1 | F1-C2-C3-C4 176°; C7-C8-C9-C10 -147° | 0.00 |
| 2 | F1-C2-C3-C4 53°; C7-C8-C9-C10 -158° | 0.73 |
| 3 | F1-C2-C3-C4 66°; C7-C8-C9-C10 -30° | 1.52 |
| 4 | F1-C2-C3-C4 -50°; C7-C8-C9-C10 -143° | 1.70 |
| 5 | F1-C2-C3-C4 -50°; C7-C8-C9-C10 -33° | 2.48 |

## FC[C@H]1CCC=C[C@@H]1C1CC1

| conformer | shape | ΔE (kcal/mol) |
| --- | --- | --- |
| 1 | F1-C2-C3-C4 60°; C7-C8-C9-C10 145° | 0.00 |
| 2 | F1-C2-C3-C4 172°; C7-C8-C9-C10 153° | 0.38 |
| 3 | F1-C2-C3-C4 56°; C7-C8-C9-C10 35° | 1.28 |
| 4 | F1-C2-C3-C4 164°; C7-C8-C9-C10 74° | 1.62 |
| 5 | F1-C2-C3-C4 -71°; C7-C8-C9-C10 152° | 2.54 |